Computed positions (Å) and forces (kJ/mol/Å, ±0.9), one bond to hydrogen stretched or pressed. Atoms in the order of the SMILES, hydrogens last

| molecule | bond | relaxed length (Å) | length (Å) | force on H, away from its neighbour (kJ/mol/Å) | energy above the relaxed shape (kJ/mol) |
| --- | --- | --- | --- | --- | --- |
| Clc1ccc([C@@H]2[C@H]3C=CC=C[C@H]32)cc1 | C11–H22 | 1.082 | 0.951 | 641.6 | 36.6 |

**Clc1ccc([C@@H]2[C@H]3C=CC=C[C@H]32)cc1**

Positions:
Cl1 4.337 1.717 3.105
C2 3.008 1.259 2.093
C3 2.675 2.045 1.000
C4 1.608 1.668 0.194
C5 0.867 0.516 0.462
C6 -0.259 0.152 -0.425
C7 -1.504 -0.473 0.159
C8 -2.812 -0.155 -0.423
C9 -3.099 -0.423 -1.711
C10 -2.196 -1.203 -2.537
C11 -1.039 -1.687 -2.044
C12 -0.546 -1.301 -0.718
C13 1.225 -0.255 1.570
C14 2.289 0.108 2.386
H15 3.244 2.937 0.783
H16 1.347 2.279 -0.660
H17 -0.433 0.828 -1.252
H18 -1.469 -0.635 1.228
H19 -3.557 0.291 0.222
H20 -4.062 -0.146 -2.116
H21 -2.516 -1.484 -3.530
H22 -0.523 -2.307 -2.548
H23 0.112 -2.001 -0.219
H24 0.673 -1.154 1.811
H25 2.561 -0.492 3.240

Forces:
Cl1 0.8 0.3 0.7
C2 -1.9 -1.9 0.0
C3 0.9 0.0 -0.4
C4 -1.9 -1.7 -1.3
C5 -0.6 2.7 -2.1
C6 -0.7 -2.3 3.0
C7 3.4 -1.7 -0.7
C8 0.9 -0.6 1.7
C9 -3.1 1.4 -3.6
C10 -3.7 6.7 8.3
C11 -339.4 406.0 326.9
C12 -5.8 6.1 5.7
C13 2.7 -0.2 2.6
C14 -0.9 2.6 -2.7
H15 0.0 0.2 0.5
H16 0.5 -0.3 0.9
H17 -0.2 1.0 -1.0
H18 -0.3 0.8 -0.5
H19 -0.8 0.6 0.1
H20 0.9 -0.4 0.8
H21 0.8 -0.5 -0.3
H22 348.3 -418.2 -339.7
H23 -0.3 0.7 -0.3
H24 -0.1 -0.3 0.0
H25 0.5 -0.9 1.4